## Bond dissociation enthalpies, computed (isolated molecules, 298.15 K, ±0.5 kcal/mol)

### C1CC2OCOC2O1

bond: radicals formed | bond dissociation enthalpy (kcal/mol)
- C-H: [CH]1OC2CCOC2O1 + [H] | 93.2
- C-H: [CH]1CC2OCOC2O1 + [H] | 95.0
- C-H: C1C[C]2OCOC2O1 + [H] | 99.2
- C-H: [CH]1COC2OCOC12 + [H] | 99.7
- C-H: C1CC2OCO[C]2O1 + [H] | 100.2

### CCCC=CCC(=O)O

- C-C: [CH2]C + [CH2]C=CCC(=O)O | 74.5
- C-C: [CH2]C=CCCC + O=[C]O | 77.9
- C-H: CCCC=C[CH]C(=O)O + [H] | 82.1
- C-H: CC[CH]C=CCC(=O)O + [H] | 85.7
- C-C: [CH3] + [CH2]CC=CCC(=O)O | 89.8
- C-C: [CH]=CCCC + [CH2]C(=O)O | 97.0
- C-H: C[CH]CC=CCC(=O)O + [H] | 98.9
- C-H: [CH2]CCC=CCC(=O)O + [H] | 101.2
- C-C: [CH2]CC + [CH]=CCC(=O)O | 101.2
- C-H: CCC[C]=CCC(=O)O + [H] | 108.3
- C-O: CCCC=CC[C]=O + [OH] | 109.0
- O-H: CCCC=CCC([O])=O + [H] | 109.2
- C-H: CCCC=[C]CC(=O)O + [H] | 110.5